Calculated bonds broken and formed (gas phase, 298.15 K, bond dissociation enthalpies in kJ/mol, ±2 kJ/mol):

N=C(C[SiH3])OCCl + chlorine (ClCl) → N=C(C[SiH3])OC(Cl)Cl + hydrogen chloride (Cl)
Broken: C-H in N=C(C[SiH3])OCCl 406.6, Cl-Cl in chlorine (ClCl) 242.0
Formed: C-Cl in N=C(C[SiH3])OC(Cl)Cl 331.6, H-Cl in hydrogen chloride (Cl) 431.1
ΔH = 648.6 - 762.7 = -114.1 kJ/mol

CNC1(C#N)CCSC1 + hydrogen ([H][H]) → methylamine (CN) + N#CC1CCSC1
Broken: N-C in CNC1(C#N)CCSC1 308.9, H-H in hydrogen ([H][H]) 435.4
Formed: N-H in methylamine (CN) 416.3, C-H in N#CC1CCSC1 376.2
ΔH = 744.3 - 792.5 = -48.2 kJ/mol